## Vibrations (calculated, gas phase, harmonic)

### Brc1ncnc2ccccc12, C8H5BrN2

Frequencies (harmonic, cm-1): 92, 171, 174, 234, 305, 423, 441, 467, 518, 544, 576, 660, 676, 779, 805, 826, 833, 890, 975, 988, 989, 1011, 1038, 1108, 1163, 1184, 1257, 1273, 1312, 1360, 1396, 1436, 1488, 1520, 1601, 1606, 1663, 3191, 3201, 3203, 3216, 3219
Zero-point energy: 71.2 kcal/mol
Entropy at 298.15 K (vibrations below 60 cm^-1 counted as 60): 381.6 J/(mol K)
Rotational constants (GHz): 1.487, 0.619, 0.437

### CC(C)(C)C/C(Br)=N\O, C6H12BrNO

Frequencies (harmonic, cm-1): 39, 94, 153, 223, 228, 243, 275, 296, 301, 335, 366, 374, 387, 417, 420, 441, 587, 752, 767, 906, 936, 941, 955, 958, 965, 1049, 1063, 1107, 1215, 1241, 1280, 1323, 1351, 1385, 1404, 1410, 1435, 1473, 1485, 1490, 1491, 1512, 1514, 1522, 1672, 3025, 3029, 3034, 3050, 3101, 3102, 3106, 3107, 3110, 3118, 3120, 3836
Zero-point energy: 110.8 kcal/mol
Entropy at 298.15 K (vibrations below 60 cm^-1 counted as 60): 427.5 J/(mol K)
Rotational constants (GHz): 1.499, 0.772, 0.579

### C#CC[C@H](N)CCc1ccccc1, C12H15N

Frequencies (harmonic, cm-1): 30, 41, 50, 87, 119, 166, 210, 266, 288, 340, 353, 367, 411, 421, 448, 504, 549, 591, 629, 643, 653, 712, 761, 776, 827, 862, 877, 886, 931, 939, 968, 988, 1004, 1004, 1019, 1046, 1052, 1072, 1097, 1138, 1166, 1173, 1198, 1215, 1227, 1238, 1298, 1327, 1334, 1357, 1366, 1378, 1399, 1433, 1473, 1485, 1486, 1495, 1533, 1632, 1654, 1660, 2172, 3010, 3028, 3048, 3052, 3064, 3082, 3110, 3163, 3176, 3185, 3194, 3206, 3462, 3477, 3564
Zero-point energy: 151.0 kcal/mol
Entropy at 298.15 K (vibrations below 60 cm^-1 counted as 60): 471.7 J/(mol K)
Rotational constants (GHz): 1.370, 0.415, 0.381